Dissociation curves, computed (isolated molecules, molecules kept rigid in the shapes that they have in contact, zero with the same shapes far apart, from a machine-learned potential, ±0.1 kcal/mol):

bromide ([Br-]) and dimethyl ether (COC), Br···H:

distance (Å)  interaction energy (kcal/mol)
2.47          -5.9
2.67          -7.1
2.87          -7.4
3.07          -7.2
3.27          -6.8
3.57          -5.9
3.87          -5.1
4.37          -3.9
4.87          -3.0
5.87          -2.0
6.87          -1.3
8.87          -0.8

NC/C=N/N and benzonitrile (N#Cc1ccccc1), N···C:

distance (Å)  interaction energy (kcal/mol)
2.99          -4.1
3.19          -5.9
3.39          -6.4
3.59          -6.1
3.79          -5.6
4.09          -4.6
4.39          -3.7
4.89          -2.5
5.39          -1.7
6.39          -0.8
7.39          -0.5
9.39          -0.2

C[S@@](=O)CF and methyl formate (COC=O), S···O:

distance (Å)  interaction energy (kcal/mol)
2.81          -3.2
3.01          -5.7
3.21          -6.3
3.41          -5.9
3.61          -5.3
3.91          -4.1
4.21          -3.1
4.71          -2.0
5.21          -1.3
6.21          -0.6
7.21          -0.3
9.21          -0.1

O=NCCCCl and fluoromethane (CF), N···C:

distance (Å)  interaction energy (kcal/mol)
3.05          -1.4
3.25          -2.9
3.45          -3.3
3.65          -3.1
3.85          -2.7
4.15          -2.1
4.45          -1.6
4.95          -1.1
5.45          -0.7
6.45          -0.4
7.45          -0.2
9.45          -0.1

[SiH3]C/C=C/S and methyl formate (COC=O), S···O:

distance (Å)  interaction energy (kcal/mol)
3.18          -3.8
3.38          -5.4
3.58          -5.7
3.78          -5.5
3.98          -5.0
4.28          -4.2
4.58          -3.4
5.08          -2.3
5.58          -1.6
6.58          -0.8
7.58          -0.4
9.58          -0.1

[SiH3]C/C=C/CCl and OC=O, C···H:

distance (Å)  interaction energy (kcal/mol)
1.91          -2.0
2.11          -4.7
2.31          -5.3
2.51          -5.0
2.71          -4.3
3.01          -3.2
3.31          -2.2
3.81          -1.2
4.31          -0.6
5.31          -0.1
6.31          0.0
8.31          0.0